Computed bond strengths (gas phase, 298.15 K, machine-learned potential, ±2 kJ/mol)

C=CCCOP(=O)(O)OP(=O)(O)O

| bond | radicals formed | bond dissociation enthalpy (kJ/mol) |
| --- | --- | --- |
| O-P | C=CCCO[P](=O)OP(=O)(O)O + hydroxyl radical, [OH] | 533 |
| O-P | C=CCCOP(=O)(O)O[P](=O)O + hydroxyl radical, [OH] | 529 |
| O-P | C=CCCOP([O])(=O)O + O=[P](O)O | 519 |
| O-P | C=CCCO[P](=O)O + [O]P(=O)(O)O | 519 |
| O-H | C=CCCOP([O])(=O)OP(=O)(O)O + hydrogen atom, [H] | 508 |
| O-H | C=CCCOP(=O)(O)OP([O])(=O)O + hydrogen atom, [H] | 493 |
| O-P | C=CCC[O] + O=[P](O)OP(=O)(O)O | 492 |
| C-H | [CH]=CCCOP(=O)(O)OP(=O)(O)O + hydrogen atom, [H] | 465 |
| C-H | C=[C]CCOP(=O)(O)OP(=O)(O)O + hydrogen atom, [H] | 457 |
| C-C | vinyl radical, [CH]=C + [CH2]COP(=O)(O)OP(=O)(O)O | 431 |
| C-H | C=CC[CH]OP(=O)(O)OP(=O)(O)O + hydrogen atom, [H] | 419 |
| C-O | [CH2]CC=C + [O]P(=O)(O)OP(=O)(O)O | 413 |
| C-H | C=C[CH]COP(=O)(O)OP(=O)(O)O + hydrogen atom, [H] | 375 |
| C-C | allyl radical, [CH2]C=C + [CH2]OP(=O)(O)OP(=O)(O)O | 334 |

CC#CCOP(=O)(O)OP(=O)(O)O

| bond | radicals formed | bond dissociation enthalpy (kJ/mol) |
| --- | --- | --- |
| O-P | CC#CCO[P](=O)OP(=O)(O)O + hydroxyl radical, [OH] | 545 |
| C-C | methyl radical, [CH3] + [C]#CCOP(=O)(O)OP(=O)(O)O | 537 |
| C-C | [C]#CC + [CH2]OP(=O)(O)OP(=O)(O)O | 530 |
| O-P | CC#CCOP(=O)(O)O[P](=O)O + hydroxyl radical, [OH] | 530 |
| O-P | CC#CCOP([O])(=O)O + O=[P](O)O | 523 |
| O-P | CC#CCO[P](=O)O + [O]P(=O)(O)O | 522 |
| O-H | CC#CCOP([O])(=O)OP(=O)(O)O + hydrogen atom, [H] | 512 |
| O-H | CC#CCOP(=O)(O)OP([O])(=O)O + hydrogen atom, [H] | 500 |
| O-P | CC#CC[O] + O=[P](O)OP(=O)(O)O | 495 |
| C-H | [CH2]C#CCOP(=O)(O)OP(=O)(O)O + hydrogen atom, [H] | 387 |
| C-H | CC#C[CH]OP(=O)(O)OP(=O)(O)O + hydrogen atom, [H] | 374 |
| C-O | [CH2]C#CC + [O]P(=O)(O)OP(=O)(O)O | 354 |

CC(=O)CCOP(=O)(O)OP(=O)(O)O

| bond | radicals formed | bond dissociation enthalpy (kJ/mol) |
| --- | --- | --- |
| O-P | CC(=O)CCO[P](=O)OP(=O)(O)O + hydroxyl radical, [OH] | 527 |
| O-P | CC(=O)CCOP(=O)(O)O[P](=O)O + hydroxyl radical, [OH] | 523 |
| O-P | CC(=O)CCOP([O])(=O)O + O=[P](O)O | 518 |
| O-P | CC(=O)CCO[P](=O)O + [O]P(=O)(O)O | 517 |
| O-P | CC(=O)CC[O] + O=[P](O)OP(=O)(O)O | 500 |
| O-H | CC(=O)CCOP([O])(=O)OP(=O)(O)O + hydrogen atom, [H] | 497 |
| O-H | CC(=O)CCOP(=O)(O)OP([O])(=O)O + hydrogen atom, [H] | 476 |
| C-O | [CH2]CC(C)=O + [O]P(=O)(O)OP(=O)(O)O | 417 |
| C-H | CC(=O)C[CH]OP(=O)(O)OP(=O)(O)O + hydrogen atom, [H] | 416 |
| C-H | [CH2]C(=O)CCOP(=O)(O)OP(=O)(O)O + hydrogen atom, [H] | 404 |
| C-H | CC(=O)[CH]COP(=O)(O)OP(=O)(O)O + hydrogen atom, [H] | 398 |
| C-C | [CH2]C(C)=O + [CH2]OP(=O)(O)OP(=O)(O)O | 378 |
| C-C | methyl radical, [CH3] + O=[C]CCOP(=O)(O)OP(=O)(O)O | 370 |
| C-C | acetyl radical, C[C]=O + [CH2]COP(=O)(O)OP(=O)(O)O | 367 |

CC(=O)NCOP(=O)(O)OP(=O)(O)O

| bond | radicals formed | bond dissociation enthalpy (kJ/mol) |
| --- | --- | --- |
| O-P | CC(=O)NCO[P](=O)OP(=O)(O)O + hydroxyl radical, [OH] | 522 |
| O-P | CC(=O)NCOP(=O)(O)O[P](=O)O + hydroxyl radical, [OH] | 518 |
| O-P | CC(=O)NCO[P](=O)O + [O]P(=O)(O)O | 515 |
| O-P | CC(=O)NCOP([O])(=O)O + O=[P](O)O | 512 |
| O-P | CC(=O)NC[O] + O=[P](O)OP(=O)(O)O | 500 |
| O-H | CC(=O)NCOP([O])(=O)OP(=O)(O)O + hydrogen atom, [H] | 493 |
| O-H | CC(=O)NCOP(=O)(O)OP([O])(=O)O + hydrogen atom, [H] | 481 |
| N-H | CC(=O)[N]COP(=O)(O)OP(=O)(O)O + hydrogen atom, [H] | 463 |
| C-N | CC([NH])=O + [CH2]OP(=O)(O)OP(=O)(O)O | 438 |
| C-N | acetyl radical, C[C]=O + [NH]COP(=O)(O)OP(=O)(O)O | 415 |
| C-H | [CH2]C(=O)NCOP(=O)(O)OP(=O)(O)O + hydrogen atom, [H] | 414 |
| C-H | CC(=O)N[CH]OP(=O)(O)OP(=O)(O)O + hydrogen atom, [H] | 412 |
| C-O | [CH2]NC(C)=O + [O]P(=O)(O)OP(=O)(O)O | 403 |
| C-C | methyl radical, [CH3] + O=[C]NCOP(=O)(O)OP(=O)(O)O | 390 |

CC(C)COP(=O)(O)OP(=O)(O)O

| bond | radicals formed | bond dissociation enthalpy (kJ/mol) |
| --- | --- | --- |
| O-P | CC(C)CO[P](=O)OP(=O)(O)O + hydroxyl radical, [OH] | 536 |
| O-P | CC(C)COP(=O)(O)O[P](=O)O + hydroxyl radical, [OH] | 532 |
| O-P | CC(C)CO[P](=O)O + [O]P(=O)(O)O | 520 |
| O-P | CC(C)COP([O])(=O)O + O=[P](O)O | 517 |
| O-H | CC(C)COP([O])(=O)OP(=O)(O)O + hydrogen atom, [H] | 502 |
| O-H | CC(C)COP(=O)(O)OP([O])(=O)O + hydrogen atom, [H] | 495 |
| O-P | CC(C)C[O] + O=[P](O)OP(=O)(O)O | 494 |
| C-H | [CH2]C(C)COP(=O)(O)OP(=O)(O)O + hydrogen atom, [H] | 430 |
| C-H | CC(C)[CH]OP(=O)(O)OP(=O)(O)O + hydrogen atom, [H] | 422 |
| C-O | [CH2]C(C)C + [O]P(=O)(O)OP(=O)(O)O | 417 |
| C-H | C[C](C)COP(=O)(O)OP(=O)(O)O + hydrogen atom, [H] | 406 |
| C-C | isopropyl radical, C[CH]C + [CH2]OP(=O)(O)OP(=O)(O)O | 392 |
| C-C | methyl radical, [CH3] + C[CH]COP(=O)(O)OP(=O)(O)O | 374 |

COC(=O)COP(=O)(O)OP(=O)(O)O

| bond | radicals formed | bond dissociation enthalpy (kJ/mol) |
| --- | --- | --- |
| O-P | COC(=O)CO[P](=O)OP(=O)(O)O + hydroxyl radical, [OH] | 543 |
| O-P | COC(=O)COP(=O)(O)O[P](=O)O + hydroxyl radical, [OH] | 524 |
| O-P | COC(=O)COP([O])(=O)O + O=[P](O)O | 522 |
| O-P | COC(=O)CO[P](=O)O + [O]P(=O)(O)O | 522 |
| O-P | COC(=O)C[O] + O=[P](O)OP(=O)(O)O | 507 |
| O-H | COC(=O)COP([O])(=O)OP(=O)(O)O + hydrogen atom, [H] | 502 |
| O-H | COC(=O)COP(=O)(O)OP([O])(=O)O + hydrogen atom, [H] | 491 |
| C-H | [CH2]OC(=O)COP(=O)(O)OP(=O)(O)O + hydrogen atom, [H] | 429 |
| C-O | methoxy radical, C[O] + O=[C]COP(=O)(O)OP(=O)(O)O | 428 |
| C-C | CO[C]=O + [CH2]OP(=O)(O)OP(=O)(O)O | 408 |
| C-H | COC(=O)[CH]OP(=O)(O)OP(=O)(O)O + hydrogen atom, [H] | 399 |
| C-O | methyl radical, [CH3] + [O]C(=O)COP(=O)(O)OP(=O)(O)O | 394 |
| C-O | [CH2]C(=O)OC + [O]P(=O)(O)OP(=O)(O)O | 393 |

COCOP(=O)(O)OP(=O)(O)O

| bond | radicals formed | bond dissociation enthalpy (kJ/mol) |
| --- | --- | --- |
| O-P | COCO[P](=O)OP(=O)(O)O + hydroxyl radical, [OH] | 536 |
| O-P | COCOP(=O)(O)O[P](=O)O + hydroxyl radical, [OH] | 531 |
| O-P | COCOP([O])(=O)O + O=[P](O)O | 521 |
| O-P | COCO[P](=O)O + [O]P(=O)(O)O | 520 |
| O-H | COCOP([O])(=O)OP(=O)(O)O + hydrogen atom, [H] | 506 |
| O-H | COCOP(=O)(O)OP([O])(=O)O + hydrogen atom, [H] | 498 |
| O-P | COC[O] + O=[P](O)OP(=O)(O)O | 483 |
| C-H | [CH2]OCOP(=O)(O)OP(=O)(O)O + hydrogen atom, [H] | 420 |
| C-O | [CH2]OC + [O]P(=O)(O)OP(=O)(O)O | 418 |
| C-H | CO[CH]OP(=O)(O)OP(=O)(O)O + hydrogen atom, [H] | 413 |
| C-O | methoxy radical, C[O] + [CH2]OP(=O)(O)OP(=O)(O)O | 397 |
| C-O | methyl radical, [CH3] + [O]COP(=O)(O)OP(=O)(O)O | 351 |

COP(=O)(O)OP(=O)(O)O

| bond | radicals formed | bond dissociation enthalpy (kJ/mol) |
| --- | --- | --- |
| O-P | CO[P](=O)OP(=O)(O)O + hydroxyl radical, [OH] | 538 |
| O-P | COP(=O)(O)O[P](=O)O + hydroxyl radical, [OH] | 527 |
| O-P | CO[P](=O)O + [O]P(=O)(O)O | 518 |
| O-P | COP([O])(=O)O + O=[P](O)O | 516 |
| O-H | COP([O])(=O)OP(=O)(O)O + hydrogen atom, [H] | 509 |
| O-H | COP(=O)(O)OP([O])(=O)O + hydrogen atom, [H] | 497 |
| O-P | methoxy radical, C[O] + O=[P](O)OP(=O)(O)O | 490 |
| C-H | [CH2]OP(=O)(O)OP(=O)(O)O + hydrogen atom, [H] | 434 |
| C-O | methyl radical, [CH3] + [O]P(=O)(O)OP(=O)(O)O | 401 |